**Enthalpies of homolysis, calculated (isolated molecules, 298.15 K, some bonds left out, ±2 kJ/mol)**

**C=CCC(=O)N(C)CS(C)=O**

bond: radicals formed | enthalpy of homolysis (kJ/mol)
C-S: [CH2]N(C)C(=O)CC=C + C[S]=O | 199.3
C-S: C=CCC(=O)N(C)C[S]=O + [CH3] (methyl radical) | 236.7
C-C: [CH2]C=C (allyl radical) + CN([C]=O)CS(C)=O | 301.5
C-H: C=C[CH]C(=O)N(C)CS(C)=O + [H] (hydrogen atom) | 342.6
C-N: C=CC[C]=O + C[N]CS(C)=O | 377.6
C-N: C=CCC(=O)[N]C + [CH2]S(C)=O | 384.0
C-H: [CH2]N(CS(C)=O)C(=O)CC=C + [H] (hydrogen atom) | 394.2
C-H: C=CCC(=O)N(C)[CH]S(C)=O + [H] (hydrogen atom) | 399.3
C-C: [CH]=C (vinyl radical) + [CH2]C(=O)N(C)CS(C)=O | 404.2
C-H: [CH2]S(=O)CN(C)C(=O)CC=C + [H] (hydrogen atom) | 425.5
C-H: C=[C]CC(=O)N(C)CS(C)=O + [H] (hydrogen atom) | 450.8
C-H: [CH]=CCC(=O)N(C)CS(C)=O + [H] (hydrogen atom) | 465.0

**CCc1csc(CO)n1**

C-C: [CH3] (methyl radical) + [CH2]c1csc(CO)n1 | 327.7
C-H: CCc1csc([CH]O)n1 + [H] (hydrogen atom) | 331.3
C-O: [CH2]c1nc(CC)cs1 + [OH] (hydroxyl radical) | 337.9
C-H: C[CH]c1csc(CO)n1 + [H] (hydrogen atom) | 367.0
C-C: CCc1cs[c]n1 + [CH2]O | 419.5
C-H: [CH2]Cc1csc(CO)n1 + [H] (hydrogen atom) | 427.1
O-H: CCc1csc(C[O])n1 + [H] (hydrogen atom) | 444.1
C-C: [CH2]C (ethyl radical) + OCc1n[c]cs1 | 446.1
C-H: CCc1[c]sc(CO)n1 + [H] (hydrogen atom) | 495.7

**COC(=O)CC=COC(C)=O**

C-O: COC(=O)CC=C[O] + C[C]=O (acetyl radical) | 307.0
C-C: CO[C]=O + [CH2]C=COC(C)=O | 324.9
C-H: COC(=O)[CH]C=COC(C)=O + [H] (hydrogen atom) | 335.3
C-O: [CH3] (methyl radical) + CC(=O)OC=CCC([O])=O | 367.2
C-C: COC(=O)CC=CO[C]=O + [CH3] (methyl radical) | 395.8
C-H: [CH2]C(=O)OC=CCC(=O)OC + [H] (hydrogen atom) | 411.4
C-H: [CH2]OC(=O)CC=COC(C)=O + [H] (hydrogen atom) | 416.3
C-C: [CH2]C(=O)OC + [CH]=COC(C)=O | 416.4
C-O: C[O] (methoxy radical) + CC(=O)OC=CC[C]=O | 419.7
C-O: [CH]=CCC(=O)OC + CC([O])=O | 421.3
C-H: COC(=O)CC=[C]OC(C)=O + [H] (hydrogen atom) | 471.5
C-H: COC(=O)C[C]=COC(C)=O + [H] (hydrogen atom) | 475.1

**O=[N+]([O-])CC=Cc1cccc(Br)c1**

C-N: O=[N+][O-] + [CH2]C=Cc1cccc(Br)c1 | 172.9
C-H: O=[N+]([O-])[CH]C=Cc1cccc(Br)c1 + [H] (hydrogen atom) | 332.0
C-Br: O=[N+]([O-])CC=Cc1c[c]ccc1 + [Br] (bromine atom) | 342.8
C-C: [CH2][N+](=O)[O-] + [CH]=Cc1cccc(Br)c1 | 421.2
C-H: O=[N+]([O-])CC=[C]c1cccc(Br)c1 + [H] (hydrogen atom) | 438.6
C-H: O=[N+]([O-])C[C]=Cc1cccc(Br)c1 + [H] (hydrogen atom) | 465.2
C-H: O=[N+]([O-])CC=Cc1[c]ccc(Br)c1 + [H] (hydrogen atom) | 472.6
C-H: O=[N+]([O-])CC=Cc1c[c]cc(Br)c1 + [H] (hydrogen atom) | 472.8
C-H: O=[N+]([O-])CC=Cc1[c]c(Br)ccc1 + [H] (hydrogen atom) | 475.4
C-H: O=[N+]([O-])CC=Cc1cc[c]c(Br)c1 + [H] (hydrogen atom) | 479.1
C-C: [CH]=CC[N+](=O)[O-] + Brc1c[c]ccc1 | 490.4

**Fc1ccc(C2CN=NN2)cc1**

C-H: Fc1ccc([C]2CN=NN2)cc1 + [H] (hydrogen atom) | 339.9
C-H: Fc1ccc(C2[CH]N=NN2)cc1 + [H] (hydrogen atom) | 347.9
N-H: Fc1ccc(C2CN=N[N]2)cc1 + [H] (hydrogen atom) | 393.6
C-C: Fc1cc[c]cc1 + [CH]1CN=NN1 | 398.4
C-H: Fc1c[c]c(C2CN=NN2)cc1 + [H] (hydrogen atom) | 474.3
C-H: Fc1[c]cc(C2CN=NN2)cc1 + [H] (hydrogen atom) | 482.1
C-F: [F] (fluorine atom) + [c]1ccc(C2CN=NN2)cc1 | 529.4

**CC1(B(O)O)CC(Cl)C(C(=O)OCS(C)(=O)=O)CC1(S)S**

C-S: CC1(B(O)O)CC(Cl)C(C(=O)OCS(C)(=O)=O)C[C]1S + [SH] (sulfanyl radical) | 276.2
C-S: [CH2]OC(=O)C1CC(S)(S)C(C)(B(O)O)CC1Cl + C[S](=O)=O | 288.0
C-S: CC1(B(O)O)CC(Cl)C(C(=O)OC[S](=O)=O)CC1(S)S + [CH3] (methyl radical) | 300.7
C-C: [CH3] (methyl radical) + CS(=O)(=O)COC(=O)C1CC(S)(S)[C](B(O)O)CC1Cl | 328.5
S-H: CC1(B(O)O)CC(Cl)C(C(=O)OCS(C)(=O)=O)CC1([S])S + [H] (hydrogen atom) | 354.8
C-Cl: CC1(B(O)O)C[CH]C(C(=O)OCS(C)(=O)=O)CC1(S)S + [Cl] (chlorine atom) | 357.4
C-O: CC1(B(O)O)CC(Cl)C(C([O])=O)CC1(S)S + [CH2]S(C)(=O)=O | 375.5
C-H: CC1(B(O)O)CC(Cl)[C](C(=O)OCS(C)(=O)=O)CC1(S)S + [H] (hydrogen atom) | 388.9
C-C: CC1(B(O)O)CC(Cl)[CH]CC1(S)S + CS(=O)(=O)CO[C]=O | 391.3
C-B: C[C]1CC(Cl)C(C(=O)OCS(C)(=O)=O)CC1(S)S + O[B]O | 402.9
C-H: CC1(B(O)O)C[C](Cl)C(C(=O)OCS(C)(=O)=O)CC1(S)S + [H] (hydrogen atom) | 408.1
C-H: CC1(B(O)O)[CH]C(Cl)C(C(=O)OCS(C)(=O)=O)CC1(S)S + [H] (hydrogen atom) | 413.6
C-H: CC1(B(O)O)CC(Cl)C(C(=O)OCS(C)(=O)=O)[CH]C1(S)S + [H] (hydrogen atom) | 413.9
C-H: CC1(B(O)O)CC(Cl)C(C(=O)O[CH]S(C)(=O)=O)CC1(S)S + [H] (hydrogen atom) | 418.1
C-H: [CH2]C1(B(O)O)CC(Cl)C(C(=O)OCS(C)(=O)=O)CC1(S)S + [H] (hydrogen atom) | 419.2
C-O: CC1(B(O)O)CC(Cl)C([C]=O)CC1(S)S + CS(=O)(=O)C[O] | 425.0
C-H: [CH2]S(=O)(=O)COC(=O)C1CC(S)(S)C(C)(B(O)O)CC1Cl + [H] (hydrogen atom) | 435.6
O-H: CC1(B([O])O)CC(Cl)C(C(=O)OCS(C)(=O)=O)CC1(S)S + [H] (hydrogen atom) | 480.2
B-O: CC1([B]O)CC(Cl)C(C(=O)OCS(C)(=O)=O)CC1(S)S + [OH] (hydroxyl radical) | 625.5

**ClC1=NNCC1**

C-H: ClC1=NNC[CH]1 + [H] (hydrogen atom) | 345.7
N-H: ClC1=N[N]CC1 + [H] (hydrogen atom) | 358.9
C-H: ClC1=NN[CH]C1 + [H] (hydrogen atom) | 378.0
C-Cl: [Cl] (chlorine atom) + [C]1=NNCC1 | 402.3

**NC(=O)C(C=O)CCCO**

C-C: NC(=O)[CH]CCCO + [CH]=O (formyl radical) | 311.2
C-C: N[C]=O + O=C[CH]CCCO | 315.8
C-C: NC(=O)[CH]C=O + [CH2]CCO | 336.9
C-H: NC(=O)[C](C=O)CCCO + [H] (hydrogen atom) | 356.7
C-C: [CH2]CC(C=O)C(N)=O + [CH2]O | 366.9
C-H: NC(=O)C([C]=O)CCCO + [H] (hydrogen atom) | 379.7
C-H: NC(=O)C(C=O)CC[CH]O + [H] (hydrogen atom) | 380.4
C-C: [CH2]C(C=O)C(N)=O + [CH2]CO | 383.3
C-H: NC(=O)C([CH]CCO)C=O + [H] (hydrogen atom) | 399.8
C-O: [CH2]CCC(C=O)C(N)=O + [OH] (hydroxyl radical) | 400.7
C-H: NC(=O)C(C=O)C[CH]CO + [H] (hydrogen atom) | 409.8
C-N: [NH2] (amino radical) + O=[C]C(C=O)CCCO | 421.7
O-H: NC(=O)C(C=O)CCC[O] + [H] (hydrogen atom) | 441.7
N-H: [NH]C(=O)C(C=O)CCCO + [H] (hydrogen atom) | 479.0